Calculated tautomers (gas phase, 298.15 K, ±0.4 kcal/mol)

tautomer A	tautomer B	ΔH (A to B) (kcal/mol)	ΔG (A to B) (kcal/mol)	B at equilibrium (%)
NCCC(=O)NCF	NCC=C(O)NCF	18.9	19.5	<1
NCCC(=O)NCF	NCCC(O)=NCF	12.3	12.8	<1